Enthalpies of isomers, calculated (gas phase, 298.15 K)

C7H13N3O3 (±2 kJ/mol):

isomer: relative enthalpy (kJ/mol)
- CC(=O)CNC(=O)[C@H](N)NC(C)=O: 0
- CC(=O)N[C@H]1CN(C(N)=O)CCO1: 23
- CC(=O)NCNC(=O)[C@H](N)[C@@H]1CO1: 134
- CO[C@H]1CN[C@H](C(=O)C/C=N\O)N1: 346
- CC(=O)NC1CCN([N+](=O)[O-])CC1: 352
- CCOc1onnc1NCCCO: 361
- N[C@H](C(=O)NC[N+](=O)[O-])C1CCC1: 389
- N[C@H](C(=O)NCC1CCC1)[N+](=O)[O-]: 391
- N[C@H](C[N+](=O)[O-])C(=O)NCC1CC1: 399
- CN(C)N1CC[C@H]([N+](=O)[O-])CC1=O: 433
- NN[C@H]1COC[C@H](C=O)[C@@H]1/C=N\O: 434
- N[C@]1(/C=N/O)CCCC[C@@H]1[N+](=O)[O-]: 484

C10H10BrNO (±1 kJ/mol):

- C=C(CO/C=C\Br)c1ccncc1: 0
- C=C(CO/C=C/Br)c1ccncc1: 3

C6H12O (±0.7 kJ/mol):

- COC[C@H]1C[C@@H]1C: 0
- COC[C@H]1C[C@H]1C: 4

C7H11ClO2 (±0.8 kJ/mol):

- C=C(CO)CO/C=C/CCl: 0
- C=C(CO)CO/C=C\CCl: 2